## Isomers, computed (isolated molecules, 298.15 K, machine-learned potential, ±1.7 kJ/mol)

### C9H13ClO

isomer: relative enthalpy (kJ/mol)
C#CCCC[C@@H](Cl)CC(C)=O: 117.4
C=C(C)[C@@H]1CC[C@@H](CCl)C1=O: 2.1
C=CC[C@@H]1CC[C@@H](CCl)C1=O: 10.9
O=C1CC[C@@H](Cl)C[C@@H]1C1CC1: 20.1
C=CO[C@@H](/C=C/C(=C)C)CCl: 146.5
C=C[C@@H](O/C=C\Cl)C1CCC1: 200.3
CC(C)[C@@H](Cl)Cc1ccco1: 0.0
CC[C@@H](Cl)CCc1ccco1: 2.7
C=CO[C@@H](/C=C\C1CC1)CCl: 197.0
C=C[C@@H](Cl)O/C=C/C1CCC1: 191.5
C=CC[C@@H](C=C)O/C=C\CCl: 174.8
O=C1[C@@H](CCl)CC[C@@H]1C1CC1: 39.8

### C17H18F4N2O

C[C@@H]1C[C@]2(OC(F)(F)F)CC[C@@]2([C@@H](C)c2c(F)cncc2C#N)C1: 138.8
C[C@@H]1C[C@@]2(OC(F)(F)F)CC[C@@]2([C@@H](C)c2c(F)cncc2C#N)C1: 0.0
C[C@@H]1C[C@@]2(OC(F)(F)F)CC[C@]2([C@H](C)c2c(F)cncc2C#N)C1: 134.4

### C12H13ClOS

C=CO[C@@H](/C=C\c1ccc(Cl)cc1)SC: 5.5
C=CO[C@@H](/C=C/c1ccc(Cl)cc1)SC: 0.0

### C8H9ClO

C=C[C@@H](Cl)O/C=C\C#CC: 293.1
C=CO[C@@H](Cl)/C=C\C#CC: 287.3
ClCOCc1ccccc1: 36.8
ClCCOc1ccccc1: 34.2
C#CC/C=C/[C@@H](C=O)CCl: 252.5
C#C[C@@H]1CC[C@@H](CCl)C1=O: 163.2
C[C@@H](Cl)Oc1ccccc1: 11.0
C#CC[C@@H]1CC[C@H](Cl)C1=O: 163.8
OC[C@@H](Cl)c1ccccc1: 0.0
C#C[C@@H](C=C)O/C=C/CCl: 336.4
Cl\C=C/C=C/C=C/[C@@H]1CO1: 251.5
CC#C[C@@H](C=O)/C=C/CCl: 240.9